Tautomeric equilibria, calculated (gas phase, 298.15 K, ±0.03 eV):

tautomer A	tautomer B	ΔH (A to B) (eV)	ΔG (A to B) (eV)
O=C(O)c1cccc(C(O)=NC=CO)c1	O=CCNC(=O)c1cccc(C(=O)O)c1	-0.679	-0.696
O=CCN=C(O)c1cccc(C(=O)O)c1	O=CCNC(=O)c1cccc(C(=O)O)c1	-0.619	-0.652
O=C(O)c1cccc(C(=O)NC=CO)c1	O=CCNC(=O)c1cccc(C(=O)O)c1	-0.179	-0.223
O=CCN=C(O)c1cccc(C2CC2)c1	O=CCNC(=O)c1cccc(C2CC2)c1	-0.634	-0.662
O=C(NC=CO)c1cccc(C2CC2)c1	O=CCNC(=O)c1cccc(C2CC2)c1	-0.177	-0.219
OC=CN=C(O)c1cccc(C2CC2)c1	O=CCNC(=O)c1cccc(C2CC2)c1	-0.918	-0.897
O=CCN=C(O)c1cccc(Cl)c1	O=CCNC(=O)c1cccc(Cl)c1	-0.607	-0.638
OC=CN=C(O)c1cccc(Cl)c1	O=CCNC(=O)c1cccc(Cl)c1	-0.667	-0.686
O=C(NC=CO)c1cccc(Cl)c1	O=CCNC(=O)c1cccc(Cl)c1	-0.194	-0.239
OC=CN=C(O)c1cccc(F)c1	O=CCNC(=O)c1cccc(F)c1	-0.674	-0.692
O=CCN=C(O)c1cccc(F)c1	O=CCNC(=O)c1cccc(F)c1	-0.614	-0.642
O=C(NC=CO)c1cccc(F)c1	O=CCNC(=O)c1cccc(F)c1	-0.195	-0.237